**Heats of reaction (calculated, gas phase, 298.15 K, ±3 kJ/mol)**

| reaction | type | heat of reaction (kJ/mol) |
| --- | --- | --- |
| CC(=O)c1ccc(C(C)(C)C)cc1 + [H][H] (hydrogen) ⇌ CC(O)c1ccc(C(C)(C)C)cc1 | hydrogenation of the C=O bond | -49.3 |
| CC(=O)c1ccc(C(C)(C)C)cc1 + NO (hydroxylamine) ⇌ CC(=NO)c1ccc(C(C)(C)C)cc1 + O (water) | oxime formation | -40.3 |
| CC(=O)c1ccc(C(C)(C)C)cc1 + C (methane) ⇌ CC=O (acetaldehyde) + Cc1ccc(C(C)(C)C)cc1 | exchange of groups with methane | 44.8 |
| CC(=O)c1ccc(C(C)(C)C)cc1 + ClCl (chlorine) ⇌ CC(C)(C)c1ccc(C(=O)CCl)cc1 + Cl (hydrogen chloride) | chlorination of a saturated carbon | -101.6 |
| CC(=O)c1ccc(C(C)(C)C)cc1 + C#N (hydrogen cyanide) ⇌ CC(C)(C)c1ccc(C(C)(O)C#N)cc1 | addition of hydrogen cyanide to the carbonyl group | -33.0 |
| CC(=O)c1ccc(C(C)(C)C)cc1 + O (water) ⇌ CC(C)(C)c1ccc(C(C)(O)O)cc1 | hydration of the carbonyl group | -11.2 |
| CC(=O)c1ccc(C(C)(C)C)cc1 + O[N+](=O)[O-] (nitric acid) ⇌ CC(=O)c1ccc(C(C)(C)C)cc1[N+](=O)[O-] + O (water) | nitration of the aromatic ring with nitric acid | -104.4 |
| CC(=O)c1ccc(C(C)(C)C)cc1 + C (methane) ⇌ CC (ethane) + CC(=O)c1ccc(C(C)C)cc1 | exchange of groups with methane | 15.5 |
| CC(=O)c1ccc(C(C)C)cc1 + CN (methylamine) ⇌ CN=C(C)c1ccc(C(C)C)cc1 + O (water) | imine formation with methylamine | 2.6 |
| CC(=O)c1ccc(C(C)C)cc1 + CO (methanol) ⇌ COC(C)(O)c1ccc(C(C)C)cc1 | addition of methanol to the carbonyl group | -28.3 |
| CC(=O)c1ccc(C(C)C)cc1 + ClCl (chlorine) ⇌ CC(=O)c1ccc(C(C)C)cc1Cl + Cl (hydrogen chloride) | chlorination of the aromatic ring | -106.7 |
| CC(=O)c1ccc(C(C)C)cc1 + ClCl (chlorine) ⇌ CC(=O)c1ccc(C(C)(C)Cl)cc1 + Cl (hydrogen chloride) | chlorination of a saturated carbon | -128.6 |
| CC(=O)c1ccc(C(C)C)cc1 + C#N (hydrogen cyanide) ⇌ CC(C)c1ccc(C(C)(O)C#N)cc1 | addition of hydrogen cyanide to the carbonyl group | -32.8 |
| CC(=O)c1ccc(C(C)C)cc1 + O[N+](=O)[O-] (nitric acid) ⇌ CC(=O)c1ccc(C(C)C)cc1[N+](=O)[O-] + O (water) | nitration of the aromatic ring with nitric acid | -103.6 |
| CC(=O)c1ccc(C(C)C)cc1 + NO (hydroxylamine) ⇌ CC(=NO)c1ccc(C(C)C)cc1 + O (water) | oxime formation | -40.5 |
| CC(=O)c1ccc(C(C)C)cc1 + C (methane) ⇌ CC (ethane) + CC(C)c1ccc(C=O)cc1 | exchange of groups with methane | 36.1 |
| CC(=O)c1ccc(C2CC2)cc1 + NO (hydroxylamine) ⇌ CC(=NO)c1ccc(C2CC2)cc1 + O (water) | oxime formation | -39.3 |
| CC(=O)c1ccc(C2CC2)cc1 + O (water) ⇌ CC(O)(O)c1ccc(C2CC2)cc1 | hydration of the carbonyl group | -6.1 |
| CC(=O)c1ccc(C2CC2)cc1 + O[N+](=O)[O-] (nitric acid) ⇌ CC(=O)c1ccc(C2CC2)cc1[N+](=O)[O-] + O (water) | nitration of the aromatic ring with nitric acid | -102.1 |
| CC(=O)c1ccc(C2CC2)cc1 + CO (methanol) ⇌ COC(C)(O)c1ccc(C2CC2)cc1 | addition of methanol to the carbonyl group | -23.6 |
| CC(=O)c1ccc(C2CC2)cc1 + ClCl (chlorine) ⇌ CC(=O)c1ccc(C2CC2Cl)cc1 + Cl (hydrogen chloride) | chlorination of a saturated carbon | -112.3 |
| CC(=O)c1ccc(C2CC2)cc1 + CN (methylamine) ⇌ CN=C(C)c1ccc(C2CC2)cc1 + O (water) | imine formation with methylamine | 3.1 |
| CC(=O)c1ccc(C2CC2)cc1 + ClCl (chlorine) ⇌ CC(=O)c1ccc(C2CC2)c(Cl)c1 + Cl (hydrogen chloride) | chlorination of the aromatic ring | -118.8 |
| CC(=O)c1ccc(C2CC2)cc1 + C (methane) ⇌ CC (ethane) + O=Cc1ccc(C2CC2)cc1 | exchange of groups with methane | 36.1 |
| CC(=O)c1ccc(C=O)cc1 + ClCl (chlorine) ⇌ CC(=O)c1ccc(C=O)cc1Cl + Cl (hydrogen chloride) | chlorination of the aromatic ring | -103.0 |
| CC(=O)c1ccc(C=O)cc1 + OO (hydrogen peroxide) ⇌ CC(=O)c1ccc(C(=O)O)cc1 + O (water) | oxidation of the C(=O)-H group with hydrogen peroxide | -365.1 |
| CC(=O)c1ccc(C=O)cc1 + O[N+](=O)[O-] (nitric acid) ⇌ CC(=O)c1ccc(C=O)c([N+](=O)[O-])c1 + O (water) | nitration of the aromatic ring with nitric acid | -100.0 |
| CC(=O)c1ccc(C=O)cc1 + ClCl (chlorine) ⇌ CC(=O)c1ccc(C=O)c(Cl)c1 + Cl (hydrogen chloride) | chlorination of the aromatic ring | -112.8 |
| CC(=O)c1ccc(C=O)cc1 + O[N+](=O)[O-] (nitric acid) ⇌ CC(=O)c1ccc(C=O)cc1[N+](=O)[O-] + O (water) | nitration of the aromatic ring with nitric acid | -97.1 |
| CC(=O)c1ccc(C=O)cc1 + CO (methanol) ⇌ COC(O)c1ccc(C(C)=O)cc1 | addition of methanol to the carbonyl group | -37.4 |
| CC(=O)c1ccc(C=O)cc1 + C (methane) ⇌ CC (ethane) + O=Cc1ccc(C=O)cc1 | exchange of groups with methane | 37.7 |
| CC(=O)c1ccc(C=O)cc1 + [H][H] (hydrogen) ⇌ CC(O)c1ccc(C=O)cc1 | hydrogenation of the C=O bond | -54.9 |
| CC(=O)c1ccc(C=[N+]=[N-])cc1 + [H][H] (hydrogen) ⇌ CC(O)c1ccc(C=[N+]=[N-])cc1 | hydrogenation of the C=O bond | -47.6 |
| CC(=O)c1ccc(C=[N+]=[N-])cc1 + C (methane) ⇌ CC=O (acetaldehyde) + Cc1ccc(C=[N+]=[N-])cc1 | exchange of groups with methane | 46.8 |
| CC(=O)c1ccc(C=[N+]=[N-])cc1 + NO (hydroxylamine) ⇌ CC(=NO)c1ccc(C=[N+]=[N-])cc1 + O (water) | oxime formation | -39.4 |
| CC(=O)c1ccc(C=[N+]=[N-])cc1 + CO (methanol) ⇌ COC(C)(O)c1ccc(C=[N+]=[N-])cc1 | addition of methanol to the carbonyl group | -26.8 |
| CC(=O)c1ccc(C=[N+]=[N-])cc1 + O (water) ⇌ CC(O)(O)c1ccc(C=[N+]=[N-])cc1 | hydration of the carbonyl group | -9.6 |
| CC(=O)c1ccc(C=[N+]=[N-])cc1 + ClCl (chlorine) ⇌ CC(=O)c1ccc(C=[N+]=[N-])c(Cl)c1 + Cl (hydrogen chloride) | chlorination of the aromatic ring | -121.9 |
| CC(=O)c1ccc(C=[N+]=[N-])cc1 + ClCl (chlorine) ⇌ [N-]=[N+]=Cc1ccc(C(=O)CCl)cc1 + Cl (hydrogen chloride) | chlorination of a saturated carbon | -101.6 |
| CC(=O)c1ccc(C=[N+]=[N-])cc1 + O (water) ⇌ CC(=O)c1ccc(CO)cc1 + N#N (nitrogen) | exchange of diazo nitrogen for water | -214.2 |
| CC(=O)c1ccc(CN)cc1 + C#N (hydrogen cyanide) ⇌ CC(O)(C#N)c1ccc(CN)cc1 | addition of hydrogen cyanide to the carbonyl group | -33.0 |
| CC(=O)c1ccc(CN)cc1 + ClCl (chlorine) ⇌ NCc1ccc(C(=O)CCl)cc1 + Cl (hydrogen chloride) | chlorination of a saturated carbon | -101.1 |
| CC(=O)c1ccc(CN)cc1 + ClCl (chlorine) ⇌ CC(=O)c1ccc(CN)c(Cl)c1 + Cl (hydrogen chloride) | chlorination of the aromatic ring | -124.4 |
| CC(=O)c1ccc(CN)cc1 + O (water) ⇌ CC(O)(O)c1ccc(CN)cc1 | hydration of the carbonyl group | -11.0 |
| CC(=O)c1ccc(CN)cc1 + C (methane) ⇌ CC(=O)c1ccc(C)cc1 + CN (methylamine) | exchange of groups with methane | 16.2 |
| CC(=O)c1ccc(CN)cc1 + CN (methylamine) ⇌ CN=C(C)c1ccc(CN)cc1 + O (water) | imine formation with methylamine | 2.6 |
| CC(=O)c1ccc(CN)cc1 + NO (hydroxylamine) ⇌ CC(=NO)c1ccc(CN)cc1 + O (water) | oxime formation | -40.2 |
| CC(=O)c1ccc(CN)cc1 + [H][H] (hydrogen) ⇌ CC(O)c1ccc(CN)cc1 | hydrogenation of the C=O bond | -49.5 |